## Reaction energies, calculated (isolated molecules, 298.15 K, from a machine-learned potential, ±0.7 kcal/mol)

| reaction | reaction enthalpy (kcal/mol) |
| --- | --- |
| COc1cccc(NCC(C)=O)c1 + hydrogen ([H][H]) → COc1cccc(NCC(C)O)c1 | -13.8 |
| COc1cccc(NCC(C)=O)c1 + methane (C) → acetone (CC(C)=O) + CNc1cccc(OC)c1 | 4.9 |
| COc1cccc(NCC(C)=O)c1 + nitric acid (O[N+](=O)[O-]) → COc1cc(NCC(C)=O)cc([N+](=O)[O-])c1 + water (O) | -31.6 |
| COc1cccc(NCC(C)=O)c1 + nitric acid (O[N+](=O)[O-]) → COc1cc(NCC(C)=O)ccc1[N+](=O)[O-] + water (O) | -26.4 |
| C=Cc1cc(C#N)cc(O)n1 + hydrogen ([H][H]) → CCc1cc(C#N)cc(O)n1 | -28.6 |
| C=Cc1cc(C#N)cc(O)n1 + water (O) → CC(O)c1cc(C#N)cc(O)n1 | -9.9 |
| C=Cc1cc(C#N)cc(O)n1 + nitric acid (O[N+](=O)[O-]) → C=Cc1cc(C#N)c([N+](=O)[O-])c(O)n1 + water (O) | -21.3 |
| C=Cc1cc(C#N)cc(O)n1 + bromine (BrBr) → N#Cc1cc(O)nc(C(Br)CBr)c1 | -25.7 |
| [SiH3]C1CCC1c1cccs1 + hydrogen ([H][H]) → CCC([SiH3])Cc1cccs1 | -31.7 |
| [SiH3]C1CCC1c1cccs1 + nitric acid (O[N+](=O)[O-]) → O=[N+]([O-])c1ccsc1C1CCC1[SiH3] + water (O) | -29.9 |
| [SiH3]C1CCC1c1cccs1 + chlorine (ClCl) → [SiH3]C1CCC1c1sccc1Cl + hydrogen chloride (Cl) | -28.7 |
| [SiH3]C1CCC1c1cccs1 + chlorine (ClCl) → [SiH3]C1CCC1(Cl)c1cccs1 + hydrogen chloride (Cl) | -30.6 |
| CC(=O)C=CC(C=O)Oc1ccccc1 + methane (C) → CC=CC(C)=O + O=CCOc1ccccc1 | 3.8 |
| CC(=O)C=CC(C=O)Oc1ccccc1 + chlorine (ClCl) → CC(=O)C=CC(C=O)Oc1cccc(Cl)c1 + hydrogen chloride (Cl) | -28.9 |
| CC(=O)C=CC(C=O)Oc1ccccc1 + hydrogen ([H][H]) → CC(=O)C=CC(CO)Oc1ccccc1 | -21.7 |
| CC(=O)C=CC(C=O)Oc1ccccc1 + hydrogen bromide (Br) → CC(=O)C(Br)CC(C=O)Oc1ccccc1 | -16.1 |
| Fc1cncc(F)c1 + chlorine (ClCl) → Fc1cncc(F)c1Cl + hydrogen chloride (Cl) | -24.1 |
| Fc1cncc(F)c1 + nitric acid (O[N+](=O)[O-]) → O=[N+]([O-])c1c(F)cncc1F + water (O) | -16.1 |
| Fc1cncc(F)c1 + chlorine (ClCl) → Fc1cnc(Cl)c(F)c1 + hydrogen chloride (Cl) | -27.8 |
| Fc1cncc(F)c1 + nitric acid (O[N+](=O)[O-]) → O=[N+]([O-])c1ncc(F)cc1F + water (O) | -21.8 |
| COC(=O)N1CCC(OC)CC1 + chlorine (ClCl) → COC(=O)N1CCC(OCCl)CC1 + hydrogen chloride (Cl) | -32.4 |
| COC(=O)N1CCC(OC)CC1 + water (O) → methanol (CO) + COC1CCN(C(=O)O)CC1 | 4.1 |
| COC(=O)N1CCC(OC)CC1 + chlorine (ClCl) → COC(=O)N1CCC(Cl)(OC)CC1 + hydrogen chloride (Cl) | -35.8 |